Computed geometry and vibrations (isolated molecules, Å, at the energy minimum)

C=CO[C@@H](/C=C/[S@](C)=O)c1ccccc1, C12H14O2S

29
C12H14O2S
C 2.20 -2.30 1.04
H -3.09 -3.09 0.24
C -2.36 -2.32 0.04
H 2.55 -2.92 -2.27
S 0.46 3.80 0.36
H -0.95 2.08 1.42
H 0.71 -1.02 1.91
H -2.94 -1.22 1.75
C -0.33 2.22 0.54
C -0.61 -0.12 -0.29
H -1.19 -0.32 -1.20
C 2.72 -2.84 -0.13
C -2.29 -1.30 0.89
C -0.08 1.28 -0.35
O -1.47 -0.22 0.83
H 2.65 -2.56 1.99
H 3.57 -3.51 -0.10
H -1.66 4.64 1.07
C 1.06 -1.64 -1.40
C 2.15 -2.51 -1.36
H -1.71 -2.44 -0.81
C -1.05 4.75 0.18
H -0.76 5.79 0.05
C 1.12 -1.43 1.00
O 1.14 3.81 -0.95
C 0.54 -1.11 -0.23
H 0.58 1.51 -1.18
H -1.58 4.39 -0.70
H 0.61 -1.39 -2.35

Vibrational wavenumbers, cm⁻¹: 29, 36, 45, 70, 100, 117, 148, 180, 207, 222, 240, 256, 277, 333, 370, 397, 408, 479, 525, 565, 625, 640, 653, 695, 708, 711, 768, 774, 788, 842, 859, 869, 932, 951, 974, 977, 987, 990, 992, 997, 1008, 1018, 1049, 1093, 1113, 1121, 1173, 1193, 1196, 1221, 1244, 1292, 1308, 1329, 1338, 1351, 1363, 1380, 1448, 1454, 1472, 1488, 1531, 1636, 1652, 1676, 1689, 3007, 3043, 3150, 3160, 3163, 3164, 3180, 3183, 3192, 3198, 3200, 3207, 3210, 3275
Zero-point energy: 609.5 kJ/mol
Entropy at 298.15 K (vibrations below 60 cm^-1 counted as 60): 520.0 J/(mol K)
Rotational constants (GHz): 0.818, 0.301, 0.247

C=CO[C@@H](/C=C\[S@@](C)=O)c1ccccc1, C12H14O2S

29
C12H14O2S
C -1.35 2.38 1.51
C 0.86 0.93 0.64
H -0.45 -2.51 3.61
H 1.80 0.94 -2.53
H -2.00 -0.73 -1.62
H 1.71 0.35 0.30
C -0.59 -1.03 0.01
C -0.16 -1.03 -2.51
C -0.95 -0.94 -1.45
C 1.02 2.22 1.13
C -0.08 2.95 1.57
H -2.21 2.94 1.85
O -1.69 -1.72 0.60
H 0.45 -1.52 2.34
C -1.51 -2.19 1.86
H 3.17 0.10 -3.33
H 0.32 -1.61 0.14
H -2.50 0.64 0.98
C -0.43 -2.06 2.63
C -0.41 0.36 0.58
H 2.01 2.65 1.19
C 2.09 0.15 -3.23
S 1.57 -1.43 -2.55
H 1.63 0.30 -4.20
O 2.11 -1.50 -1.17
H 0.05 3.95 1.95
C -1.52 1.09 1.01
H -2.39 -2.72 2.19
H -0.56 -0.93 -3.51

Vibrational wavenumbers, cm⁻¹: 24, 48, 60, 73, 95, 124, 151, 180, 207, 229, 254, 262, 319, 342, 363, 411, 421, 465, 534, 602, 619, 628, 642, 687, 706, 709, 712, 725, 775, 842, 862, 871, 941, 954, 965, 978, 983, 987, 999, 1011, 1016, 1023, 1051, 1074, 1101, 1117, 1172, 1198, 1211, 1226, 1249, 1300, 1322, 1333, 1348, 1357, 1381, 1391, 1448, 1455, 1472, 1489, 1530, 1633, 1650, 1676, 1682, 3044, 3109, 3147, 3153, 3158, 3167, 3175, 3179, 3182, 3189, 3197, 3206, 3206, 3274
Zero-point energy: 610.4 kJ/mol
Entropy at 298.15 K (vibrations below 60 cm^-1 counted as 60): 515.8 J/(mol K)
Rotational constants (GHz): 0.702, 0.418, 0.322

C=CO[C@@H](/C=C/[S@@](C)=O)c1ccco1, C10H12O3S

26
C10H12O3S
C -0.81 -0.43 0.37
H -2.01 -1.68 -2.11
H 0.56 1.21 2.18
H 2.20 -1.08 -2.87
C 1.74 3.67 1.03
O -0.76 3.92 0.20
H -1.19 -4.16 1.53
H -1.73 -2.92 0.28
C -0.71 1.06 0.48
C 0.00 1.70 1.39
O -0.07 -1.00 1.44
C 1.19 -1.15 -2.50
H 0.31 -2.60 2.58
S -0.01 3.48 1.40
H -0.09 -2.00 -4.04
C -0.33 -0.89 -0.97
O 0.99 -0.71 -1.24
H 1.93 3.20 0.07
C -0.96 -1.43 -2.04
C 0.04 -1.59 -3.05
H 1.94 4.74 0.99
H -1.87 -0.72 0.45
H -1.25 1.64 -0.27
H 2.33 3.20 1.82
C -0.30 -2.31 1.73
C -1.13 -3.16 1.14

Vibrational wavenumbers, cm⁻¹: 30, 37, 49, 71, 100, 123, 135, 186, 216, 225, 235, 252, 313, 350, 382, 402, 489, 584, 608, 636, 692, 704, 716, 743, 755, 777, 825, 836, 843, 881, 898, 934, 951, 976, 978, 988, 993, 999, 1031, 1102, 1104, 1120, 1184, 1199, 1231, 1240, 1278, 1304, 1327, 1330, 1350, 1367, 1426, 1448, 1454, 1471, 1544, 1636, 1678, 1692, 3020, 3043, 3151, 3160, 3164, 3185, 3202, 3210, 3254, 3268, 3280, 3293
Zero-point energy: 530.3 kJ/mol
Entropy at 298.15 K (vibrations below 60 cm^-1 counted as 60): 508.1 J/(mol K)
Rotational constants (GHz): 0.925, 0.356, 0.295